## Calculated interaction energies (gas phase, molecules kept rigid in the shapes that they have in contact, zero with the same shapes far apart, machine-learned potential, ±0.4 kJ/mol)

### C/C(O)=C/CO and CN(C)C, H···N

distance (Å): energy (kJ/mol)
1.47: -14
1.67: -36
1.87: -41
2.07: -38
2.27: -33
2.57: -24
2.87: -17
3.37: -9
3.87: -5
4.87: -2
5.87: -1
7.87: 0

### CSCC=S and c1ccccc1, S···C

3.18: -11
3.38: -19
3.58: -21
3.78: -20
3.98: -17
4.28: -14
4.58: -10
5.08: -6
5.58: -4
6.58: -2
7.58: -1
9.58: 0

### C[C@@H](CCl)N=O and O=c1cccc[nH]1, Cl···H

2.00: -19
2.20: -35
2.40: -39
2.60: -37
2.80: -33
3.10: -26
3.40: -20
3.90: -13
4.40: -9
5.40: -4
6.40: -2
8.40: -1

### CC(=N)B(O)O and CC(N)=O, H···O

1.31: -23
1.51: -63
1.71: -71
1.91: -66
2.11: -57
2.41: -43
2.71: -31
3.21: -18
3.71: -10
4.71: -4
5.71: -2
7.71: -1

### OC1=CCCC1 and CC=O, H···O

1.47: -10
1.67: -28
1.87: -32
2.07: -30
2.27: -26
2.57: -20
2.87: -14
3.37: -9
3.87: -5
4.87: -2
5.87: -1
7.87: 0

### O[C@@H]1C=CC1 and Nc1ccccc1, H···N

1.61: -12
1.81: -30
2.01: -34
2.21: -32
2.41: -28
2.71: -21
3.01: -16
3.51: -9
4.01: -6
5.01: -3
6.01: -1
8.01: -1